Deprotonation enthalpies of N#CN1CCC(C(N)=O)C1, calculated (isolated molecules, 298.15 K, ±0.5 kcal/mol)

ion formed	atom	deprotonation enthalpy (kcal/mol)
N#CN1CCC(C([NH-])=O)C1	N	347.0
N#CN1CC[C-](C(N)=O)C1	C	360.0